**Calculated bond lengths and angles (gas phase, atoms numbered as in the SMILES, hydrogens last)**

**Nc1cccc2ccc(F)cc12**

| bond | length (Å) |
| --- | --- |
| N1-C2 | 1.399 |
| C2:C3 | 1.377 |
| C3:C4 | 1.409 |
| C4:C5 | 1.369 |
| C5:C6 | 1.416 |
| C6:C7 | 1.417 |
| C7:C8 | 1.370 |
| C8:C9 | 1.403 |
| C9-F10 | 1.344 |
| C9:C11 | 1.364 |
| C11:C12 | 1.417 |
| C12:C2 | 1.427 |
| C12:C6 | 1.419 |

| angle | value (degrees) |
| --- | --- |
| N1-C2-C3 | 121.2 |
| N1-C2-C12 | 119.3 |
| C3-C2-C12 | 119.4 |
| C2-C3-C4 | 121.1 |
| C3-C4-C5 | 120.6 |
| C4-C5-C6 | 119.8 |
| C5-C6-C7 | 121.2 |
| C5-C6-C12 | 120.0 |
| C7-C6-C12 | 118.9 |
| C6-C7-C8 | 121.4 |
| C7-C8-C9 | 118.4 |
| C8-C9-F10 | 117.7 |
| C8-C9-C11 | 122.9 |
| F10-C9-C11 | 119.3 |

**O=C(O)c1ccc2cccc(Br)c2c1**

| bond | length (Å) |
| --- | --- |
| O1=C2 | 1.205 |
| C2-O3 | 1.348 |
| C2-C4 | 1.483 |
| C4:C5 | 1.414 |
| C5:C6 | 1.367 |
| C6:C7 | 1.418 |
| C7:C8 | 1.415 |
| C8:C9 | 1.369 |
| C9:C10 | 1.411 |
| C10:C11 | 1.369 |
| C11-Br12 | 1.890 |
| C11:C13 | 1.421 |
| C13:C14 | 1.414 |
| C14:C4 | 1.374 |
| C13:C7 | 1.422 |

| angle | value (degrees) |
| --- | --- |
| O1-C2-O3 | 122.4 |
| O1-C2-C4 | 124.4 |
| O3-C2-C4 | 113.2 |
| C2-C4-C5 | 117.6 |
| C2-C4-C14 | 121.6 |
| C5-C4-C14 | 120.8 |
| C4-C5-C6 | 119.8 |
| C5-C6-C7 | 121.0 |
| C6-C7-C8 | 121.1 |
| C6-C7-C13 | 119.0 |
| C8-C7-C13 | 119.9 |
| C7-C8-C9 | 120.5 |
| C8-C9-C10 | 120.5 |
| C9-C10-C11 | 119.7 |

**O=C(O)c1ccc2cccc(C3CC3)c2c1**

| bond | length (Å) |
| --- | --- |
| O1=C2 | 1.206 |
| C2-O3 | 1.350 |
| C2-C4 | 1.481 |
| C4:C5 | 1.414 |
| C5:C6 | 1.367 |
| C6:C7 | 1.418 |
| C7:C8 | 1.416 |
| C8:C9 | 1.369 |
| C9:C10 | 1.413 |
| C10:C11 | 1.374 |
| C11-C12 | 1.489 |
| C12-C13 | 1.508 |
| C13-C14 | 1.503 |
| C11:C15 | 1.430 |
| C15:C16 | 1.415 |
| C16:C4 | 1.376 |
| C15:C7 | 1.420 |
| C14-C12 | 1.500 |

| angle | value (degrees) |
| --- | --- |
| O1-C2-O3 | 122.0 |
| O1-C2-C4 | 124.6 |
| O3-C2-C4 | 113.3 |
| C2-C4-C5 | 117.7 |
| C2-C4-C16 | 121.7 |
| C5-C4-C16 | 120.6 |
| C4-C5-C6 | 119.7 |
| C5-C6-C7 | 121.0 |
| C6-C7-C8 | 121.3 |
| C6-C7-C15 | 119.4 |
| C8-C7-C15 | 119.4 |
| C7-C8-C9 | 120.2 |
| C8-C9-C10 | 120.4 |
| C9-C10-C11 | 121.4 |

**O=C(O)c1ccc2cccc(CO)c2c1**

| bond | length (Å) |
| --- | --- |
| O1=C2 | 1.206 |
| C2-O3 | 1.348 |
| C2-C4 | 1.482 |
| C4:C5 | 1.414 |
| C5:C6 | 1.367 |
| C6:C7 | 1.418 |
| C7:C8 | 1.417 |
| C8:C9 | 1.369 |
| C9:C10 | 1.413 |
| C10:C11 | 1.374 |
| C11-C12 | 1.504 |
| C12-O13 | 1.422 |
| C11:C14 | 1.428 |
| C14:C15 | 1.417 |
| C15:C4 | 1.375 |
| C14:C7 | 1.419 |

| angle | value (degrees) |
| --- | --- |
| O1-C2-O3 | 122.3 |
| O1-C2-C4 | 124.5 |
| O3-C2-C4 | 113.3 |
| C2-C4-C5 | 117.6 |
| C2-C4-C15 | 121.6 |
| C5-C4-C15 | 120.8 |
| C4-C5-C6 | 119.8 |
| C5-C6-C7 | 120.9 |
| C6-C7-C8 | 121.1 |
| C6-C7-C14 | 119.4 |
| C8-C7-C14 | 119.5 |
| C7-C8-C9 | 120.5 |
| C8-C9-C10 | 120.1 |
| C9-C10-C11 | 121.4 |

**O=C(O)c1ccc2cccc(Cl)c2c1**

| bond | length (Å) |
| --- | --- |
| O1=C2 | 1.206 |
| C2-O3 | 1.348 |
| C2-C4 | 1.483 |
| C4:C5 | 1.414 |
| C5:C6 | 1.367 |
| C6:C7 | 1.418 |
| C7:C8 | 1.415 |
| C8:C9 | 1.370 |
| C9:C10 | 1.411 |
| C10:C11 | 1.369 |
| C11-Cl12 | 1.731 |
| C11:C13 | 1.421 |
| C13:C14 | 1.414 |
| C14:C4 | 1.374 |
| C13:C7 | 1.421 |

| angle | value (degrees) |
| --- | --- |
| O1-C2-O3 | 122.4 |
| O1-C2-C4 | 124.3 |
| O3-C2-C4 | 113.3 |
| C2-C4-C5 | 117.6 |
| C2-C4-C14 | 121.6 |
| C5-C4-C14 | 120.8 |
| C4-C5-C6 | 119.8 |
| C5-C6-C7 | 121.0 |
| C6-C7-C8 | 121.3 |
| C6-C7-C13 | 118.9 |
| C8-C7-C13 | 119.8 |
| C7-C8-C9 | 120.5 |
| C8-C9-C10 | 120.5 |
| C9-C10-C11 | 119.7 |